Conformers, computed (isolated molecules, atoms numbered as in the SMILES, hydrogens last, ±0.4 kJ/mol)

**O=[N+]([O-])c1ccc(C(CO)CO)cc1**

| conformer | shape | relative energy (kJ/mol) |
| --- | --- | --- |
| 1 | O1-N2-C4-C5 -180°; C6-C7-C8-C9 -123°; C7-C8-C9-O10 163°; C8-C9-O10-H20 50°; C7-C8-C11-O12 -179°; hydrogen bond O10-H···O12 1.98 Å | 0.00 |
| 2 | O1-N2-C4-C5 0°; C6-C7-C8-C9 56°; C7-C8-C9-O10 -80°; C8-C9-O10-H20 173°; C7-C8-C11-O12 176° | 1.69 |
| 3 | O1-N2-C4-C5 180°; C6-C7-C8-C9 62°; C7-C8-C9-O10 172°; C8-C9-O10-H20 174°; C7-C8-C11-O12 67° | 4.25 |
| 4 | O1-N2-C4-C5 180°; C6-C7-C8-C9 -121°; C7-C8-C9-O10 -71°; C8-C9-O10-H20 177°; C7-C8-C11-O12 -63° | 4.71 |
| 5 | O1-N2-C4-C5 1°; C6-C7-C8-C9 -135°; C7-C8-C9-O10 59°; C8-C9-O10-H20 -66°; C7-C8-C11-O12 62° | 4.90 |

**C[C@H](c1ccccc1)[C@H]1SCCC[C@H]2CCN[C@H]21**

| conformer | shape | relative energy (kJ/mol) |
| --- | --- | --- |
| 1 | C1-C2-C3-C4 -29°; C1-C2-C9-S10 -58° | 0.00 |
| 2 | C1-C2-C3-C4 -59°; C1-C2-C9-S10 -165° | 0.02 |
| 3 | C1-C2-C3-C4 -62°; C1-C2-C9-S10 -173° | 0.51 |
| 4 | C1-C2-C3-C4 -40°; C1-C2-C9-S10 -55° | 2.65 |
| 5 | C1-C2-C3-C4 -53°; C1-C2-C9-S10 58° | 5.05 |

**C[C@H](c1ccccc1)[C@H]1SCCC[C@@H]2CCN[C@H]21**

| conformer | shape | relative energy (kJ/mol) |
| --- | --- | --- |
| 1 | C1-C2-C3-C4 118°; C1-C2-C9-S10 179° | 0.00 |
| 2 | C1-C2-C3-C4 -47°; C1-C2-C9-S10 -62° | 1.90 |
| 3 | C1-C2-C3-C4 -34°; C1-C2-C9-S10 67° | 2.94 |
| 4 | C1-C2-C3-C4 -15°; C1-C2-C9-S10 -53° | 4.91 |
| 5 | C1-C2-C3-C4 -62°; C1-C2-C9-S10 175° | 5.77 |

**C[C@H](c1ccccc1)[C@H]1SCCC[C@@H]2CCN[C@@H]21**

| conformer | shape | relative energy (kJ/mol) |
| --- | --- | --- |
| 1 | C1-C2-C3-C4 138°; C1-C2-C9-S10 67° | 0.00 |
| 2 | C1-C2-C3-C4 -22°; C1-C2-C9-S10 -57° | 2.90 |
| 3 | C1-C2-C3-C4 164°; C1-C2-C9-S10 -76° | 5.02 |
| 4 | C1-C2-C3-C4 112°; C1-C2-C9-S10 -167° | 7.18 |
| 5 | C1-C2-C3-C4 138°; C1-C2-C9-S10 60° | 9.10 |